Computed reaction enthalpies from bond strengths (gas phase, 298.15 K, bond dissociation enthalpies in kcal/mol, ±0.6 kcal/mol)

CN(C)c1cc(-c2ccccc2)ccn1 + hydrogen bromide, Br -> CN(C)c1cc(Br)ccn1 + benzene, c1ccccc1; broken C-C in CN(C)c1cc(-c2ccccc2)ccn1 117.5, Br-H in hydrogen bromide, Br 87.2; formed C-Br in CN(C)c1cc(Br)ccn1 81.6, C-H in benzene, c1ccccc1 112.6; ΔH 204.7 - 194.2 = 10.5 kcal/mol